Isomers, computed (isolated molecules, 298.15 K)

**C5H15NOSi2 (±0.018 eV)**

isomer	enthalpy above the lowest of these (eV)
C[Si](C)(C)C[SiH2]C(N)=O	0.000
C[Si](C)(C)C/C([SiH3])=N\O	2.346

**C11H13F3N4O3 (±0.013 eV)**

isomer	enthalpy above the lowest of these (eV)
CC(=O)N[C@H]1NC[C@@H](/C=C/c2nonc2C(F)(F)F)CO1	0.000
CC(=O)N[C@H]1NC[C@H](/C=C/c2nonc2C(F)(F)F)CO1	0.021
CC(=O)N[C@H]1NC[C@H](/C=C\c2nonc2C(F)(F)F)CO1	0.164

**C6H9NO (±0.008 eV)**

isomer	enthalpy above the lowest of these (eV)
C#CCC/N=C/CO	0.000
C#CCC/N=C\CO	0.265

**C15H16N4O3 (±0.04 eV)**

isomer	enthalpy above the lowest of these (eV)
C#Cc1[nH]ncc1[C@H](Cc1cnncc1OCC)C(=O)OC	3.139
O=C(Nc1ccccc1)N[C@H]1NCO[C@@H]1Oc1cccnc1	0.000
CN(C)/C(=N/O)c1ccc(O[C@H]2COc3ncncc32)cc1	2.412
C#CNC[C@H](CCc1c(O)c[nH]c1C=O)c1cn(C=O)cn1	2.278